**Computed heats of reaction (isolated molecules, 298.15 K, ±0.03 eV)**

reaction: type | heat of reaction (eV)
- CSC=CC(C=O)CF + hydrogen peroxide, OO = CSC=CC(CF)C(=O)O + water, O: oxidation of the C(=O)-H group with hydrogen peroxide | -3.809
- CSC=CC(C=O)CF + methane, C = acetaldehyde, CC=O + CSC=CCCF: exchange of groups with methane | 0.108